## Calculated enthalpies of isomers of C6H6FNO2 (gas phase, 298.15 K, ±0.2 kcal/mol)

isomer,enthalpy above the lowest of these (kcal/mol)
N#CC(=O)/C=C/[C@H](O)CF,0.0
N#CC(=O)/C=C\[C@H](O)CF,3.1